Electron affinities of radicals, computed (gas phase, 298.15 K, ±0.02 eV):

radical: anion | electron affinity (eV)
- N[CH]C(=O)CN: N[CH-]C(=O)CN | 1.216
- [NH]CC(=O)CN: [NH-]CC(=O)CN | 1.281
- CN([CH]C(=O)O)C=CP(C)C: CN(C=CP(C)C)[CH-]C(=O)O | 1.695
- C#CC[C](O)C(=O)CCCO: C#CC[C-](O)C(=O)CCCO | 1.818
- [CH2]C(=O)NCC(=O)OC(=O)CC1CO1: [CH2-]C(=O)NCC(=O)OC(=O)CC1CO1 | 2.171
- CC(=O)N[CH]C(=O)OC(=O)CC1CO1: CC(=O)N[CH-]C(=O)OC(=O)CC1CO1 | 2.410
- CCC1=N[N]C(OC)=C1: CCc1cc(OC)[n-]n1 | 2.440
- C#CCC([O])C(=O)CCCO: C#CCC([O-])C(=O)CCCO | 2.711
- C#CCC(O)C(=O)[CH]CCO: C#CCC(O)C(=O)[CH-]CCO | 2.748
- CC(=O)NCC(=O)OC(=O)[CH]C1CO1: CC(=O)NCC(=O)OC(=O)[CH-]C1CO1 | 2.955
- CC(=O)[N]CC(=O)OC(=O)CC1CO1: CC(=O)[N-]CC(=O)OC(=O)CC1CO1 | 3.519
- [C]#CCC(O)C(=O)CCCO: [C-]#CCC(O)C(=O)CCCO | 3.880